# Bond strengths (computed, isolated molecules, 298.15 K, from a machine-learned potential, ±2 kJ/mol)

## C=C(C)COCF

| bond | radicals formed | bond dissociation enthalpy (kJ/mol) |
| --- | --- | --- |
| C-C | C=[C]COCF + methyl radical, [CH3] | 423.8 |
| C-C | C=[C]C + [CH2]OCF | 406.0 |
| C-O | [CH2]C(=C)C + [O]CF | 296.1 |
| C-O | C=C(C)C[O] + [CH2]F | 394.2 |
| C-F | [CH2]OCC(=C)C + fluorine atom, [F] | 484.4 |
| C-H | [CH]=C(C)COCF + hydrogen atom, [H] | 469.9 |
| C-H | [CH2]C(=C)COCF + hydrogen atom, [H] | 373.0 |
| C-H | C=C(C)[CH]OCF + hydrogen atom, [H] | 352.5 |
| C-H | C=C(C)CO[CH]F + hydrogen atom, [H] | 415.5 |

## C=C(C)COCNC(C)=O

| bond | radicals formed | bond dissociation enthalpy (kJ/mol) |
| --- | --- | --- |
| C-C | C=[C]COCNC(C)=O + methyl radical, [CH3] | 419.6 |
| C-C | C=[C]C + [CH2]OCNC(C)=O | 406.1 |
| C-O | [CH2]C(=C)C + CC(=O)NC[O] | 305.8 |
| C-O | C=C(C)C[O] + [CH2]NC(C)=O | 346.9 |
| C-N | [CH2]OCC(=C)C + CC([NH])=O | 400.8 |
| C-N | C=C(C)COC[NH] + acetyl radical, C[C]=O | 406.1 |
| C-C | C=C(C)COCN[C]=O + methyl radical, [CH3] | 370.4 |
| C-H | [CH]=C(C)COCNC(C)=O + hydrogen atom, [H] | 471.0 |
| C-H | [CH2]C(=C)COCNC(C)=O + hydrogen atom, [H] | 370.5 |
| C-H | C=C(C)[CH]OCNC(C)=O + hydrogen atom, [H] | 345.8 |
| C-H | C=C(C)CO[CH]NC(C)=O + hydrogen atom, [H] | 397.1 |
| N-H | C=C(C)COC[N]C(C)=O + hydrogen atom, [H] | 456.0 |
| C-H | [CH2]C(=O)NCOCC(=C)C + hydrogen atom, [H] | 412.4 |